## Computed geometry and vibrations of CC(=O)[C@@]12CCCC[C@H]1CC2, C10H16O (gas phase, Å, at the energy minimum)

27
CC(=O)[C@@]12CCCC[C@H]1CC2 C10H16O
C 2.70 -0.22 0.39
C 1.29 0.10 0.84
O 1.02 0.09 2.03
C 0.31 0.47 -0.26
C 0.31 -0.58 -1.36
C -0.33 -1.84 -0.73
C -1.72 -1.60 -0.11
C -1.77 -0.45 0.92
C -1.13 0.72 0.22
C -0.70 2.14 0.66
C 0.43 2.02 -0.41
H 3.38 -0.13 1.23
H 2.74 -1.25 0.02
H 3.01 0.43 -0.43
H -0.30 -0.22 -2.19
H 1.29 -0.81 -1.75
H -0.42 -2.62 -1.48
H 0.34 -2.22 0.04
H -2.43 -1.36 -0.91
H -2.06 -2.53 0.35
H -1.22 -0.71 1.82
H -2.80 -0.25 1.20
H -1.69 0.88 -0.71
H -0.29 2.16 1.66
H -1.42 2.94 0.53
H 1.39 2.48 -0.19
H 0.09 2.34 -1.39

Harmonic vibrations (cm^-1): 76, 142, 171, 193, 229, 241, 303, 316, 362, 422, 438, 454, 492, 573, 601, 650, 669, 783, 814, 838, 844, 894, 917, 936, 945, 970, 997, 1015, 1029, 1073, 1079, 1105, 1136, 1159, 1168, 1181, 1203, 1219, 1243, 1260, 1272, 1285, 1319, 1345, 1351, 1356, 1373, 1379, 1392, 1433, 1472, 1485, 1486, 1492, 1495, 1505, 1508, 1510, 1755, 2980, 3013, 3019, 3035, 3044, 3050, 3054, 3074, 3076, 3084, 3085, 3112, 3117, 3118, 3151, 3159
Zero-point energy: 6.604 eV
Entropy at 298.15 K (vibrations below 60 cm^-1 counted as 60): 405.7 J/(mol K)
Rotational constants (GHz): 1.431, 1.165, 0.948